## Electron affinities of radicals (computed, gas phase, 298.15 K, from a machine-learned potential, ±0.6 kcal/mol)

| radical | anion | electron affinity (kcal/mol) |
| --- | --- | --- |
| [NH]Cc1cnc(-c2ccccc2)cn1 | [NH-]Cc1cnc(-c2ccccc2)cn1 | 33.0 |
| CSCC(=O)N[CH]C#N | CSCC(=O)N[CH-]C#N | 39.7 |
| COC(=O)CCCC[CH]S(C)(=O)=O | COC(=O)CCCC[CH-]S(C)(=O)=O | 47.2 |
| COC(=O)[CH]CCCCS(C)(=O)=O | COC(=O)[CH-]CCCCS(C)(=O)=O | 47.7 |
| CS[CH]C(=O)NCC#N | CS[CH-]C(=O)NCC#N | 50.6 |
| [CH2]S(=O)(=O)CCCCCC(=O)OC | [CH2-]S(=O)(=O)CCCCCC(=O)OC | 51.1 |
| COC(=O)c1cccc([O])c1 | COC(=O)c1cccc([O-])c1 | 59.1 |
| [O]Cc1cc2cccc(Cc3ccccc3)c2[nH]1 | [O-]Cc1cc2cccc(Cc3ccccc3)c2[nH]1 | 60.8 |
| [CH2]C(=O)Nc1nc2ccc(C(=O)O)cc2[nH]1 | [CH2-]C(=O)Nc1nc2ccc(C(=O)O)cc2[nH]1 | 63.7 |
| OCC1=Cc2cccc(Cc3ccccc3)c2[N]1 | OCc1cc2cccc(Cc3ccccc3)c2[n-]1 | 66.0 |
| CNC1=NN=N[N]1 | CNc1nnn[n-]1 | 71.3 |
| CC(=O)Nc1nc2ccc(C([O])=O)cc2[nH]1 | CC(=O)Nc1nc2ccc(C(=O)[O-])cc2[nH]1 | 81.3 |
| CC(=O)[N]c1nc2ccc(C(=O)O)cc2[nH]1 | CC(=O)[N-]c1nc2ccc(C(=O)O)cc2[nH]1 | 81.4 |
| CSCC(=O)[N]CC#N | CSCC(=O)[N-]CC#N | 81.4 |
| CC(=O)NC1=Nc2ccc(C(=O)O)cc2[N]1 | CC(=O)Nc1nc2ccc(C(=O)O)cc2[n-]1 | 83.3 |